**Geometry and vibrations, computed (isolated molecules, Å, at the energy minimum)**

CCc1nc2ccc(F)cc2[nH]1, C9H9FN2:

Frequencies (harmonic, cm-1): 15, 78, 171, 192, 239, 268, 320, 384, 411, 431, 443, 473, 493, 598, 624, 676, 740, 763, 783, 792, 827, 846, 856, 958, 970, 976, 1021, 1082, 1096, 1123, 1161, 1227, 1245, 1279, 1307, 1327, 1352, 1376, 1414, 1450, 1488, 1490, 1506, 1514, 1532, 1598, 1644, 1681, 3044, 3052, 3110, 3126, 3136, 3207, 3216, 3221, 3673
Zero-point energy: 4.527 eV
Entropy at 298.15 K (vibrations below 60 cm^-1 counted as 60): 410.8 J/(mol K)
Rotational constants (GHz): 2.903, 0.506, 0.450

21
CCc1nc2ccc(F)cc2[nH]1 C9H9FN2
H 0.9156 4.2470 0.6505
H -0.3709 3.0668 -1.1524
F 1.8953 3.1415 2.7340
C -0.7718 -0.8842 -0.4195
H 0.1115 -1.6044 1.3749
H 0.0065 -2.2366 -2.6811
H -1.6016 -2.8153 -0.1392
H -0.6822 -3.8035 -2.2413
C -0.1887 1.1588 -0.1692
H 0.6307 -3.1142 -1.2856
C 0.3211 0.4761 0.9472
H 1.4327 0.6030 2.8279
C 1.0365 1.1086 1.9604
C 1.2136 2.4658 1.7891
C 0.7275 3.1849 0.6958
C 0.0168 2.5315 -0.2983
C -0.2727 -2.8756 -1.8460
C -1.2992 -2.1663 -0.9630
H -2.1904 -1.9322 -1.5413
N -0.0641 -0.8316 0.7601
N -0.8662 0.2799 -1.0030

CCc1nc2ccc(O)cc2[nH]1, C9H10N2O:

Frequencies (harmonic, cm-1): 9, 78, 169, 191, 236, 268, 301, 315, 382, 412, 429, 444, 472, 492, 605, 632, 678, 739, 762, 786, 793, 812, 845, 856, 946, 969, 974, 1021, 1082, 1096, 1138, 1163, 1212, 1236, 1250, 1288, 1314, 1339, 1353, 1400, 1414, 1457, 1488, 1490, 1506, 1514, 1547, 1602, 1647, 1689, 3044, 3050, 3109, 3126, 3135, 3169, 3209, 3212, 3675, 3851
Zero-point energy: 4.861 eV
Entropy at 298.15 K (vibrations below 60 cm^-1 counted as 60): 416.9 J/(mol K)
Rotational constants (GHz): 2.909, 0.515, 0.457

22
CCc1nc2ccc(O)cc2[nH]1 C9H10N2O
H -1.5981 -2.0523 1.5823
C 1.2341 -0.1507 -3.4389
N 0.4821 1.2880 -0.5494
C -0.6681 -0.6590 2.9203
C 0.0077 0.5702 -2.8799
C 0.0917 0.5121 3.0719
C -0.0728 0.4651 -1.3969
C -0.5648 -0.4126 0.5803
C -1.0128 -1.1492 1.6711
H 0.0514 1.6279 -3.1304
C 0.5263 1.2332 1.9711
H -0.9029 0.1641 -3.3242
H 2.1421 0.2734 -3.0154
H 1.2774 -0.0494 -4.5221
H 0.3366 0.8519 4.0705
O -1.1033 -1.3690 4.0062
H -0.7991 -0.9296 4.8023
H 1.1084 2.1352 2.0890
H -1.2224 -1.3164 -1.2378
N -0.7156 -0.5838 -0.7773
H 1.2107 -1.2126 -3.1968
C 0.1915 0.7638 0.7042

CCc1nc2ccc(OC)cc2[nH]1, C10H12N2O:

Frequencies (harmonic, cm-1): 22, 79, 105, 146, 190, 221, 232, 260, 299, 349, 387, 399, 427, 446, 518, 531, 589, 635, 666, 699, 764, 779, 805, 818, 831, 864, 964, 967, 974, 1040, 1076, 1096, 1113, 1130, 1181, 1183, 1210, 1238, 1251, 1292, 1302, 1329, 1361, 1387, 1420, 1447, 1476, 1491, 1498, 1500, 1506, 1512, 1519, 1534, 1595, 1637, 1680, 3014, 3028, 3056, 3063, 3079, 3132, 3146, 3155, 3199, 3214, 3219, 3673
Zero-point energy: 5.638 eV
Entropy at 298.15 K (vibrations below 60 cm^-1 counted as 60): 443.6 J/(mol K)
Rotational constants (GHz): 2.549, 0.405, 0.352

25
CCc1nc2ccc(OC)cc2[nH]1 C10H12N2O
C 1.1822 1.5294 0.3401
H 1.6199 3.5440 -0.1234
C -0.4010 0.0232 -0.0406
H 3.8047 2.3488 0.1757
C 1.7750 2.8492 0.7061
H -0.0901 -3.5820 -1.2503
O -2.4489 -2.8910 -0.8267
H -0.8686 1.9857 0.6608
N 1.8435 0.4772 -0.0591
H -4.4248 -3.2247 -0.7499
H -2.5425 -0.2965 0.0305
C -0.1392 -2.5583 -0.9094
H 3.6597 3.7258 1.2789
N -0.1780 1.3180 0.3726
C -1.4139 -2.0257 -0.6289
H -3.8340 -2.1153 0.5065
H 3.4238 2.0739 1.8659
C -1.5745 -0.7193 -0.1883
H 1.9805 -2.2164 -0.9668
C 1.0055 -1.8035 -0.7525
C 0.8734 -0.4859 -0.3075
H -3.9953 -1.5544 -1.1770
C -3.7434 -2.4066 -0.5420
H 1.2277 3.2585 1.5584
C 3.2582 2.7461 1.0267

CCc1nc2ccc(SC)cc2[nH]1, C10H12N2S:

Frequencies (harmonic, cm-1): 18, 22, 73, 123, 147, 170, 212, 233, 237, 290, 348, 381, 389, 431, 446, 517, 567, 629, 665, 692, 710, 732, 773, 806, 836, 851, 875, 940, 969, 974, 975, 993, 1041, 1087, 1098, 1114, 1140, 1194, 1244, 1285, 1296, 1303, 1343, 1353, 1368, 1421, 1445, 1472, 1483, 1487, 1490, 1500, 1508, 1512, 1584, 1618, 1667, 3030, 3046, 3057, 3066, 3135, 3141, 3144, 3147, 3189, 3197, 3209, 3674
Zero-point energy: 5.524 eV
Entropy at 298.15 K (vibrations below 60 cm^-1 counted as 60): 466.4 J/(mol K)
Rotational constants (GHz): 2.503, 0.314, 0.292

25
CCc1nc2ccc(SC)cc2[nH]1 C10H12N2S
C -1.0515 2.2836 -0.0222
H -1.3412 3.3174 0.1036
H -1.4252 -0.2167 -2.3221
H -0.5883 4.1129 -2.4758
C 0.7179 -1.7096 0.9416
S -2.3748 2.4867 -2.4329
C -0.0005 0.2978 0.7696
C -1.0513 3.4486 -3.2010
H 0.7268 -3.8111 1.1773
C -0.3290 1.6389 0.9678
N 0.6947 -0.5761 1.5922
C -1.1191 0.2830 -1.4140
C 1.7177 -2.9313 2.8846
H -0.0345 2.1486 1.8737
H -0.0306 -2.3933 -0.9239
C 1.3800 -2.9650 1.4024
H -0.3030 2.7898 -3.6342
N 0.0736 -1.6406 -0.2694
H 2.2172 -3.8524 3.1781
H -1.5117 4.0411 -3.9887
C -1.4387 1.6200 -1.2036
C -0.4008 -0.3534 -0.4075
H 2.2891 -3.1118 0.8136
H 0.8157 -2.8174 3.4817
H 2.3675 -2.0896 3.1089

CCc1nc2ccc([N+](=O)[O-])cc2[nH]1, C9H9N3O2:

Frequencies (harmonic, cm-1): 8, 50, 70, 138, 167, 223, 238, 285, 306, 341, 402, 436, 460, 476, 545, 562, 586, 674, 704, 745, 748, 779, 791, 840, 850, 860, 899, 961, 972, 980, 1024, 1082, 1092, 1097, 1136, 1215, 1246, 1278, 1309, 1311, 1355, 1382, 1400, 1416, 1450, 1487, 1490, 1506, 1513, 1518, 1582, 1589, 1648, 1675, 3047, 3055, 3113, 3130, 3139, 3215, 3234, 3240, 3673
Zero-point energy: 4.819 eV
Entropy at 298.15 K (vibrations below 60 cm^-1 counted as 60): 450.0 J/(mol K)
Rotational constants (GHz): 2.222, 0.340, 0.304

23
CCc1nc2ccc([N+](=O)[O-])cc2[nH]1 C9H9N3O2
H -0.4990 -3.4289 -1.0590
H -0.7256 -3.2870 1.9930
C -1.1184 -3.5440 1.0117
H -1.3008 -4.6162 0.9822
C 1.6444 1.3471 0.8965
C 1.2905 2.6153 0.4728
N 1.0732 -1.0884 0.6554
H -1.3672 -1.0267 -1.3967
N -0.6188 -0.7889 -0.7725
C -0.1407 0.4730 -0.4989
H 0.8261 -3.6477 0.0782
O 0.5443 5.0632 -0.4084
N -0.1123 4.1369 -0.8599
H 1.8152 3.4911 0.8183
H 2.4589 1.1938 1.5882
H -1.3200 1.9185 -1.6330
C 0.2316 2.7794 -0.4276
C -0.1232 -3.1397 -0.0763
C 0.9200 0.2617 0.4025
O -1.0385 4.2648 -1.6497
H -2.0717 -3.0327 0.8831
C -0.5145 1.7317 -0.9410
C 0.1463 -1.6764 -0.0591